# Reaction enthalpies from bond strengths (computed, isolated molecules, 298.15 K, bond dissociation enthalpies in kJ/mol, ±2 kJ/mol)

CC(=O)Oc1ccc(F)[nH]1 + S (hydrogen sulfide) → CC(=O)OS + Fc1ccc[nH]1: ΔH 64 kJ/mol
  broken: O-C in CC(=O)Oc1ccc(F)[nH]1 443, S-H in S (hydrogen sulfide) 380
  formed: O-S in CC(=O)OS 255, C-H in Fc1ccc[nH]1 504